Distorted molecules: computed positions (Å) and forces (kJ/mol/Å, ±0.9); atoms in the order of the SMILES, hydrogens last

**CN(C)C(O)(O)CB(O)O**

Energy above the relaxed shape: 594.3 kJ/mol

22
positions, forces
C -1.579 -1.052 -0.189 365.5 -580.3 345.9
N -0.156 -0.932 0.590 18.8 433.5 -648.2
C 0.003 -1.502 1.823 -90.1 160.6 363.4
C 0.191 0.715 0.592 -709.0 -298.2 212.0
O 1.280 0.908 1.256 191.2 128.9 104.3
O -0.856 1.084 1.721 249.7 556.7 -270.4
C -0.166 1.434 -0.765 488.7 -211.2 420.6
B 0.791 0.931 -1.758 293.9 -384.8 -537.0
O 1.416 -0.345 -1.795 -241.9 -139.2 353.4
O 1.081 1.597 -2.979 -25.0 61.9 175.3
H -1.384 -0.669 -1.142 -43.7 57.2 -108.2
H -1.588 -2.395 -0.245 -48.8 397.0 -13.8
H -2.332 -0.733 0.501 -68.1 50.9 -26.6
H 0.947 -1.260 2.395 -92.5 17.9 -100.1
H -0.873 -1.154 2.422 69.1 -51.5 48.6
H -0.030 -2.525 1.763 -15.0 -252.7 -28.2
H 2.016 0.659 0.749 177.4 -54.5 -110.1
H -0.588 2.279 1.685 -150.8 -506.8 58.0
H -1.090 1.406 -1.045 -525.8 -4.8 -112.5
H 0.233 2.370 -0.717 30.0 314.8 74.8
H 0.912 -1.112 -0.982 161.2 330.6 -206.0
H 1.878 1.242 -3.384 -34.8 -25.9 4.9

Bond to hydrogen, length, relaxed length, force on H away from its neighbour:
C1–H11 1.045 1.086 111.4
C1–H12 1.344 1.087 -395.7
C1–H13 1.070 1.093 45.9
C3–H14 1.130 1.085 -124.1
C3–H15 1.117 1.093 -44.2
C3–H16 1.025 1.088 254.3
O5–H17 0.928 0.962 215.5
O6–H18 1.225 0.960 -529.0
C7–H19 0.966 1.090 535.7
C7–H20 1.019 1.091 304.5
O9–H21 1.226 0.981 -409.7
O10–H22 0.962 0.960 -21.3

**FC(F)(F)O[C@@H]1CC[C@H](c2ccncc2)C1**

Energy above the relaxed shape: 62.7 kJ/mol

28
positions, forces
F 0.065 3.217 -1.407 88.2 16.7 -41.6
C -1.182 2.958 -1.072 -3.3 79.1 217.4
F -1.457 3.738 0.018 -3.6 -66.7 -105.1
F -1.937 3.361 -2.075 -47.3 -14.1 -22.5
O -1.344 1.688 -0.690 -49.8 31.0 -62.8
C -1.004 0.747 -1.731 138.8 -283.0 263.1
C -1.900 -0.470 -1.538 -9.2 74.8 189.7
C -1.320 -1.131 -0.210 -81.8 -146.1 -340.9
C 0.199 -1.081 -0.466 -77.8 51.2 184.7
C 0.906 -0.969 0.861 57.8 -66.4 -57.7
C 1.825 -1.958 1.245 -15.5 -38.5 -14.2
C 2.475 -1.850 2.455 -22.2 93.4 -7.1
N 2.315 -0.773 3.272 124.9 -196.3 60.0
C 1.451 0.118 2.930 -152.0 192.0 -99.7
C 0.715 0.080 1.717 -38.5 119.3 66.9
C 0.421 0.103 -1.364 -120.2 76.9 -233.6
H -1.043 1.176 -2.670 -7.1 97.9 -174.2
H -2.947 -0.192 -1.456 -10.9 4.0 10.4
H -1.814 -1.132 -2.355 31.6 -75.4 -95.4
H -1.723 -2.164 -0.136 43.0 54.4 10.6
H -1.677 -0.596 0.605 -17.0 104.7 150.5
H 0.519 -1.990 -0.916 16.8 -68.9 -53.7
H 2.008 -2.824 0.597 -7.1 36.5 27.2
H 3.176 -2.605 2.748 25.6 -12.5 29.8
H 1.313 1.000 3.587 15.3 -66.9 -30.7
H 0.019 0.910 1.459 57.1 -70.6 29.0
H 1.039 0.857 -0.977 78.7 92.2 81.1
H 0.895 -0.169 -2.317 -14.8 -18.4 18.6

Bond to hydrogen, length, relaxed length, force on H away from its neighbour:
C6–H17 1.033 1.087 199.3
C7–H18 1.086 1.089 12.3
C7–H19 1.055 1.091 123.8
C8–H20 1.111 1.088 -65.5
C8–H21 1.038 1.089 177.9
C9–H22 1.064 1.090 86.7
C11–H23 1.097 1.082 -46.1
C12–H24 1.071 1.082 33.7
C14–H25 1.108 1.082 -73.3
C15–H26 1.113 1.082 -95.0
C16–H27 1.049 1.088 142.6
C16–H28 1.099 1.089 -18.0

**C#C/N=C\C=C\OC**

Energy above the relaxed shape: 42.9 kJ/mol

15
positions, forces
C -0.825 -3.318 0.074 189.5 227.9 -261.3
C -0.231 -2.597 -0.764 -271.1 -317.1 385.0
N 0.359 -1.926 -1.702 6.2 -369.5 -183.4
C 0.581 -0.728 -1.626 88.5 551.1 82.2
C 0.241 0.141 -0.490 82.6 99.0 -77.3
C 0.611 1.476 -0.525 -128.2 -316.5 17.6
O 0.348 2.351 0.409 6.5 110.9 132.6
C -0.302 1.892 1.612 49.3 -21.9 -52.0
H -1.309 -3.899 0.810 -11.1 -16.8 15.4
H 1.088 -0.213 -2.452 -10.1 -30.8 3.8
H -0.254 -0.336 0.342 -1.8 17.5 11.3
H 1.075 1.882 -1.390 40.1 40.2 -45.3
H -0.374 2.729 2.277 -11.0 51.1 -1.3
H 0.282 1.128 2.135 -0.6 -7.6 -38.5
H -1.277 1.518 1.339 -28.7 -17.3 11.1

Bond to hydrogen, length, relaxed length, force on H away from its neighbour:
C1–H9 1.055 1.061 25.1
C4–H10 1.098 1.087 -22.0
C5–H11 1.079 1.079 1.8
C6–H12 1.062 1.082 69.8
C8–H13 1.071 1.083 39.9
C8–H14 1.095 1.088 -13.4
C8–H15 1.079 1.090 29.1

**C#C[C@@H]1C[C@@H]1CCO**

Energy above the relaxed shape: 52.6 kJ/mol

18
positions, forces
C -0.379 -2.569 0.779 -511.7 -626.8 87.0
C 0.370 -1.705 0.654 465.6 552.1 -39.8
C 1.276 -0.570 0.531 15.2 -0.8 -19.9
C 1.263 0.595 1.526 -51.6 -7.5 35.8
C 0.707 0.781 0.117 409.3 40.1 46.7
C -0.669 1.005 -0.136 -381.9 -73.0 53.1
C -1.102 0.754 -1.572 -50.6 -29.6 49.8
O -0.720 -0.505 -2.039 26.3 -106.7 -12.6
H -1.045 -3.443 0.922 90.1 128.2 -23.7
H 2.265 -0.807 0.111 -62.5 4.0 20.3
H 0.491 0.550 2.331 83.5 -2.0 -68.7
H 2.239 1.055 1.810 -103.0 -48.5 -35.2
H 1.418 1.350 -0.524 -64.4 -49.6 31.3
H -1.292 0.327 0.542 67.2 62.5 -76.4
H -1.020 1.996 0.134 23.9 36.4 7.9
H -2.190 0.866 -1.681 14.0 20.5 18.3
H -0.627 1.465 -2.217 26.9 46.2 -44.9
H -0.881 -1.189 -1.366 3.9 54.8 -29.2

Bond to hydrogen, length, relaxed length, force on H away from its neighbour:
C1–H9 1.108 1.062 -158.3
C3–H10 1.100 1.080 -64.8
C4–H11 1.116 1.080 -107.2
C4–H12 1.116 1.078 -119.1
C5–H13 1.114 1.084 -84.5
C6–H14 1.143 1.093 -119.0
C6–H15 1.085 1.093 27.5
C7–H16 1.099 1.094 -13.6
C7–H17 1.071 1.091 69.6
O8–H18 0.973 0.963 -59.4

**CP(C)[C@H]1C=C[C@@H](CCO)C=C1**

Energy above the relaxed shape: 220.0 kJ/mol

29
positions, forces
C 1.982 2.210 1.165 241.2 -230.9 -233.2
P 0.521 1.711 0.167 31.5 -54.5 -19.8
C -0.484 3.150 0.501 -232.4 80.5 111.1
C -0.295 0.413 1.274 211.8 -20.6 20.1
C -1.613 0.016 0.722 -26.3 273.2 88.7
C -1.779 -1.067 0.034 -224.7 -162.0 -152.6
C -0.782 -2.114 -0.114 -82.1 -374.3 -157.1
C -0.421 -2.462 -1.611 342.2 155.4 102.5
C 0.460 -1.271 -2.356 -256.4 -298.7 142.3
O -0.263 -0.141 -2.657 -51.0 -76.8 -151.6
C 0.396 -1.942 0.673 258.5 520.9 374.9
C 0.737 -0.732 1.404 -811.2 -331.2 -652.3
H 2.755 1.264 1.056 -167.8 231.7 54.2
H 2.494 3.069 0.644 -59.1 -74.7 75.6
H 1.732 2.384 2.176 -3.7 33.9 106.8
H -0.075 4.056 0.028 -2.2 -30.4 30.2
H -0.633 3.310 1.649 27.1 -8.1 -188.9
H -1.520 2.997 0.040 124.1 22.9 64.2
H -0.367 0.869 2.240 -35.0 49.6 73.7
H -2.422 0.781 0.794 65.7 -76.0 -0.9
H -2.763 -1.289 -0.453 88.7 33.5 48.9
H -1.254 -3.148 0.208 48.5 171.6 -23.5
H -1.251 -2.688 -2.157 -247.6 -11.2 -143.7
H 0.163 -3.426 -1.659 -10.8 100.5 33.7
H 1.294 -1.122 -1.752 140.4 70.0 115.2
H 0.795 -1.786 -3.197 49.7 -32.1 -187.1
H -0.087 0.461 -1.975 25.4 155.8 141.4
H 1.159 -2.643 0.803 62.3 -159.8 -25.6
H 1.504 -0.697 1.973 493.1 41.4 353.0

Bond to hydrogen, length, relaxed length, force on H away from its neighbour:
C1–H13 1.227 1.088 -289.3
C1–H14 1.128 1.090 -118.7
C1–H15 1.056 1.092 108.7
C3–H16 1.101 1.090 -38.8
C3–H17 1.169 1.092 -190.1
C3–H18 1.144 1.089 -141.3
C4–H19 1.071 1.095 90.0
C5–H20 1.116 1.083 -99.8
C6–H21 1.120 1.083 -105.8
C7–H22 1.181 1.098 -176.0
C8–H23 1.019 1.092 281.2
C8–H24 1.128 1.094 -92.9
C9–H25 1.040 1.094 189.4
C9–H26 1.042 1.091 182.9
O10–H27 0.927 0.964 210.1
C11–H28 1.044 1.084 149.6
C12–H29 0.956 1.083 607.5

**C=C[C@@H](O)CC(=O)CCC**

Energy above the relaxed shape: 679.0 kJ/mol

24
positions, forces
C 4.078 0.036 -1.835 -692.9 332.1 394.8
C 2.658 0.812 -1.757 749.1 -445.5 -111.4
C 1.837 0.938 -0.588 122.9 -590.3 10.0
O 1.366 2.147 -0.468 -186.9 261.0 83.2
C 0.668 -0.326 -0.598 -14.7 839.4 -462.0
C -0.147 -0.022 0.498 -431.4 -1007.9 -322.3
O -0.074 0.782 1.275 48.6 673.0 588.6
C -1.328 -1.286 0.658 -512.0 1060.7 -322.5
C -2.383 -0.807 1.736 -223.0 -354.9 -727.6
C -3.430 0.173 1.120 559.3 -121.0 -522.8
H 4.340 -0.291 -0.785 58.3 25.7 -168.9
H 4.528 -0.118 -2.767 64.2 -34.7 -81.3
H 2.293 0.800 -2.718 -122.0 94.0 -197.5
H 2.426 0.516 0.233 25.9 77.2 60.4
H 0.820 2.080 0.326 -10.6 71.9 10.7
H 0.976 -1.247 -0.803 126.7 -362.2 -48.0
H -0.038 0.086 -1.555 154.2 -136.6 213.8
H -1.984 -1.329 -0.351 192.1 -23.7 192.2
H -0.894 -2.075 0.870 399.9 -733.5 180.7
H -1.895 -0.720 2.581 161.6 151.2 431.9
H -2.971 -1.724 1.734 -8.5 -39.4 100.6
H -2.852 1.020 0.991 56.7 254.4 30.8
H -4.073 0.230 1.819 -526.9 102.3 385.8
H -3.723 0.071 -0.039 10.0 -93.4 280.9

Bond to hydrogen, length, relaxed length, force on H away from its neighbour:
C1–H11 1.131 1.083 -150.8
C1–H12 1.046 1.080 105.1
C2–H13 1.028 1.084 226.8
C3–H14 1.095 1.096 29.5
O4–H15 0.966 0.964 9.8
C5–H16 0.993 1.093 385.3
C5–H17 1.259 1.095 -293.8
C8–H18 1.204 1.094 -264.8
C8–H19 0.925 1.096 854.6
C9–H20 0.980 1.090 466.5
C9–H21 1.089 1.091 37.6
C10–H22 1.034 1.089 236.4
C10–H23 0.951 1.089 645.6
C10–H24 1.200 1.091 -265.8